# Calculated enthalpies of isomers (isolated molecules, 298.15 K, ±0.2 kcal/mol)

## C6H10O2

isomer: enthalpy above the lowest of these (kcal/mol)
C/C=C(/O)C[C@H]1CO1: 2.1
C/C=C(\O)C[C@H]1CO1: 0.0

## C6H4ClN5OS2

O/N=C\c1n[nH]c(Sc2scnc2Cl)n1: 0.3
O/N=C/c1n[nH]c(Sc2scnc2Cl)n1: 0.0